**Conformers, calculated (gas phase, atoms numbered as in the SMILES, hydrogens last, ±0.4 kJ/mol)**

**C=C[C@H](OC/C=C/CCO)C(=O)OC**

conformer: shape, energy above the lowest (kJ/mol)
- 1: C1-C2-C3-O4 -134°; C2-C3-O4-C5 162°; C3-O4-C5-C6 70°; O4-C5-C6-C7 -120°; C6-C7-C8-C9 -14°; hydrogen bond O10-H···O12 2.01 Å, 0.00
- 2: C1-C2-C3-O4 -2°; C2-C3-O4-C5 175°; C3-O4-C5-C6 95°; O4-C5-C6-C7 18°; C6-C7-C8-C9 128°; hydrogen bond O10-H···O12 1.94 Å, 5.80
- 3: C1-C2-C3-O4 0°; C2-C3-O4-C5 166°; C3-O4-C5-C6 177°; O4-C5-C6-C7 -1°; C6-C7-C8-C9 107°, 9.63
- 4: C1-C2-C3-O4 -128°; C2-C3-O4-C5 73°; C3-O4-C5-C6 -178°; O4-C5-C6-C7 -1°; C6-C7-C8-C9 -107°, 15.92
- 5: C1-C2-C3-O4 2°; C2-C3-O4-C5 166°; C3-O4-C5-C6 175°; O4-C5-C6-C7 119°; C6-C7-C8-C9 -124°, 17.51

**C=C[C@H](OC/C=C/CCO)C(C)C**

- 1: C1-C2-C3-O4 -119°; C2-C3-O4-C5 72°; C3-O4-C5-C6 178°; O4-C5-C6-C7 -1°; C6-C7-C8-C9 -105°, 0.00
- 2: C1-C2-C3-O4 9°; C2-C3-O4-C5 82°; C3-O4-C5-C6 -167°; O4-C5-C6-C7 6°; C6-C7-C8-C9 109°, 1.18
- 3: C1-C2-C3-O4 -127°; C2-C3-O4-C5 69°; C3-O4-C5-C6 179°; O4-C5-C6-C7 -121°; C6-C7-C8-C9 -106°, 2.61
- 4: C1-C2-C3-O4 16°; C2-C3-O4-C5 79°; C3-O4-C5-C6 -173°; O4-C5-C6-C7 2°; C6-C7-C8-C9 -106°, 2.81
- 5: C1-C2-C3-O4 8°; C2-C3-O4-C5 85°; C3-O4-C5-C6 75°; O4-C5-C6-C7 -120°; C6-C7-C8-C9 12°, 7.03

**C=C[C@H](OC/C=C\CCO)C(C)C**

- 1: C1-C2-C3-O4 -121°; C2-C3-O4-C5 75°; C3-O4-C5-C6 73°; O4-C5-C6-C7 -123°; C6-C7-C8-C9 -106°, 0.00
- 2: C1-C2-C3-O4 -118°; C2-C3-O4-C5 74°; C3-O4-C5-C6 -169°; O4-C5-C6-C7 68°; C6-C7-C8-C9 -96°, 1.74
- 3: C1-C2-C3-O4 -118°; C2-C3-O4-C5 75°; C3-O4-C5-C6 -174°; O4-C5-C6-C7 -131°; C6-C7-C8-C9 -90°, 4.06
- 4: C1-C2-C3-O4 -118°; C2-C3-O4-C5 75°; C3-O4-C5-C6 -172°; O4-C5-C6-C7 -131°; C6-C7-C8-C9 -80°, 4.06

**C=C[C@H](OC/C=C/CCO)N(C)C**

- 1: C1-C2-C3-O4 -135°; C2-C3-O4-C5 164°; C3-O4-C5-C6 -82°; O4-C5-C6-C7 -9°; C6-C7-C8-C9 -108°, 0.00
- 2: C1-C2-C3-O4 2°; C2-C3-O4-C5 90°; C3-O4-C5-C6 77°; O4-C5-C6-C7 -120°; C6-C7-C8-C9 -113°, 4.29
- 3: C1-C2-C3-O4 0°; C2-C3-O4-C5 140°; C3-O4-C5-C6 -84°; O4-C5-C6-C7 1°; C6-C7-C8-C9 107°, 4.55
- 4: C1-C2-C3-O4 -103°; C2-C3-O4-C5 -60°; C3-O4-C5-C6 97°; O4-C5-C6-C7 -132°; C6-C7-C8-C9 -103°, 5.74
- 5: C1-C2-C3-O4 -3°; C2-C3-O4-C5 168°; C3-O4-C5-C6 178°; O4-C5-C6-C7 -3°; C6-C7-C8-C9 -117°, 10.22

**C=C[C@H](OC/C=C\CCO)N(C)C**

- 1: C1-C2-C3-O4 15°; C2-C3-O4-C5 75°; C3-O4-C5-C6 161°; O4-C5-C6-C7 91°; C6-C7-C8-C9 -94°; hydrogen bond O10-H···O4 2.04 Å, 0.00
- 2: C1-C2-C3-O4 -1°; C2-C3-O4-C5 177°; C3-O4-C5-C6 -58°; O4-C5-C6-C7 136°; C6-C7-C8-C9 -12°; hydrogen bond O10-H···N11 1.90 Å, 5.40
- 3: C1-C2-C3-O4 -136°; C2-C3-O4-C5 171°; C3-O4-C5-C6 -71°; O4-C5-C6-C7 110°; C6-C7-C8-C9 -135°, 11.10
- 4: C1-C2-C3-O4 -138°; C2-C3-O4-C5 170°; C3-O4-C5-C6 -178°; O4-C5-C6-C7 -128°; C6-C7-C8-C9 -108°, 17.45
- 5: C1-C2-C3-O4 4°; C2-C3-O4-C5 88°; C3-O4-C5-C6 -174°; O4-C5-C6-C7 -99°; C6-C7-C8-C9 -121°, 18.44

**C=C[C@H](OC/C=C/CCO)OC(F)(F)F**

- 1: C1-C2-C3-O4 -124°; C2-C3-O4-C5 163°; C3-O4-C5-C6 -71°; O4-C5-C6-C7 -18°; C6-C7-C8-C9 -125°, 0.00
- 2: C1-C2-C3-O4 -7°; C2-C3-O4-C5 171°; C3-O4-C5-C6 -172°; O4-C5-C6-C7 -118°; C6-C7-C8-C9 108°, 0.75
- 3: C1-C2-C3-O4 -119°; C2-C3-O4-C5 164°; C3-O4-C5-C6 -75°; O4-C5-C6-C7 -10°; C6-C7-C8-C9 -113°, 1.33
- 4: C1-C2-C3-O4 -128°; C2-C3-O4-C5 167°; C3-O4-C5-C6 -69°; O4-C5-C6-C7 123°; C6-C7-C8-C9 2°, 2.11
- 5: C1-C2-C3-O4 -127°; C2-C3-O4-C5 171°; C3-O4-C5-C6 91°; O4-C5-C6-C7 -129°; C6-C7-C8-C9 111°, 4.10